Computed reaction enthalpies from bond strengths (gas phase, 298.15 K, bond dissociation enthalpies in kcal/mol, machine-learned potential, ±0.5 kcal/mol)

OCCc1nc(Cl)no1 + BrBr → Clc1noc(Br)n1 + OCCBr
Broken: C-C in OCCc1nc(Cl)no1 116.8, Br-Br in BrBr 46.0
Formed: C-Br in Clc1noc(Br)n1 84.0, C-Br in OCCBr 72.4
ΔH = 162.8 - 156.4 = 6.4 kcal/mol